Vibrations of COC(=O)c1nccc(Cc2ccccc2)n1, C13H12N2O2, computed (gas phase, harmonic)

Vibrational wavenumbers, cm⁻¹: 10, 18, 34, 54, 105, 136, 159, 174, 198, 236, 252, 331, 362, 390, 411, 418, 465, 494, 529, 571, 628, 645, 711, 715, 752, 768, 824, 827, 838, 863, 878, 907, 939, 952, 992, 1007, 1008, 1010, 1018, 1043, 1051, 1100, 1121, 1159, 1174, 1186, 1201, 1203, 1223, 1231, 1250, 1284, 1318, 1335, 1350, 1372, 1430, 1478, 1483, 1486, 1489, 1497, 1507, 1532, 1600, 1625, 1633, 1652, 1798, 3059, 3064, 3114, 3146, 3170, 3180, 3180, 3182, 3188, 3197, 3207, 3208
Zero-point energy: 600 kJ/mol
Entropy at 298.15 K (vibrations below 60 cm^-1 counted as 60): 511.0 J/(mol K)
Rotational constants (GHz): 0.977, 0.245, 0.212